Electron affinities of radicals (computed, gas phase, 298.15 K, from a machine-learned potential, ±0.019 eV)

{"radical": "N#C[CH]OCBr", "anion": "N#C[CH-]OCBr", "electron_affinity_ev": 1.844}
{"radical": "CSC[C](C)C(=O)O", "anion": "CSC[C-](C)C(=O)O", "electron_affinity_ev": 1.897}
{"radical": "N=C(S)[CH]C(N)=O", "anion": "N=C(S)[CH-]C(N)=O", "electron_affinity_ev": 2.481}
{"radical": "[O]CCC1COOO1", "anion": "[O-]CCC1COOO1", "electron_affinity_ev": 2.496}
{"radical": "[O]Cc1ncn[nH]1", "anion": "[O-]Cc1ncn[nH]1", "electron_affinity_ev": 2.748}
{"radical": "N=C([S])CC(N)=O", "anion": "N=C([S-])CC(N)=O", "electron_affinity_ev": 3.272}
{"radical": "OCC1=NC=N[N]1", "anion": "OCc1ncn[n-]1", "electron_affinity_ev": 3.598}
{"radical": "CSCC(C)C([O])=O", "anion": "CSCC(C)C(=O)[O-]", "electron_affinity_ev": 3.635}